## Enthalpies of isomers, calculated (isolated molecules, 298.15 K)

### C9H14ClNOSi (±0.6 kcal/mol)

{"isomer": "C[Si](C)(C)[C@@]12C[C@H](Cl)[C@]1(C#N)CO2", "delta_h_relative_to_the_lowest_isomer_listed_kcal_per_mol": 51.9}
{"isomer": "CN(C)CO[SiH2]c1ccc(Cl)cc1", "delta_h_relative_to_the_lowest_isomer_listed_kcal_per_mol": 15.9}
{"isomer": "COc1cnc(Cl)cc1[Si](C)(C)C", "delta_h_relative_to_the_lowest_isomer_listed_kcal_per_mol": 14.1}
{"isomer": "CN(C)[SiH2]OCc1ccc(Cl)cc1", "delta_h_relative_to_the_lowest_isomer_listed_kcal_per_mol": 0.0}

### C7H13BrO (±0.4 kcal/mol)

{"isomer": "C=CC[C@@H](Br)CCOC", "delta_h_relative_to_the_lowest_isomer_listed_kcal_per_mol": 24.5}
{"isomer": "OCC[C@@H](Br)C1CCC1", "delta_h_relative_to_the_lowest_isomer_listed_kcal_per_mol": 17.9}
{"isomer": "CC(C)[C@@H]1C[C@@H](Br)CO1", "delta_h_relative_to_the_lowest_isomer_listed_kcal_per_mol": 3.9}
{"isomer": "CC(C)[C@@H](Br)CCC=O", "delta_h_relative_to_the_lowest_isomer_listed_kcal_per_mol": 0.0}

### C11H15NO (±0.6 kcal/mol)

{"isomer": "CN(/C=C/c1ccco1)CC1CC1", "delta_h_relative_to_the_lowest_isomer_listed_kcal_per_mol": 21.5}
{"isomer": "C=C(C)/C=C/N(C)Cc1ccco1", "delta_h_relative_to_the_lowest_isomer_listed_kcal_per_mol": 13.0}
{"isomer": "CCN(C)/C=C/Oc1ccccc1", "delta_h_relative_to_the_lowest_isomer_listed_kcal_per_mol": 0.9}
{"isomer": "C=CN(C)Cc1ccc(OC)cc1", "delta_h_relative_to_the_lowest_isomer_listed_kcal_per_mol": 0.0}

### C10H8F3N5O3 (±0.9 kcal/mol)

{"isomer": "NCc1cccc(OC(=O)n2ncnn2)c1OC(F)(F)F", "delta_h_relative_to_the_lowest_isomer_listed_kcal_per_mol": 15.7}
{"isomer": "NC(=O)n1cnc(OC(F)(F)F)c1COc1ccnnc1", "delta_h_relative_to_the_lowest_isomer_listed_kcal_per_mol": 0.0}

### C14H20 (±0.2 kcal/mol)

{"isomer": "CC(C)[C@@H]1CC[C@@H]1Cc1ccccc1", "delta_h_relative_to_the_lowest_isomer_listed_kcal_per_mol": 1.6}
{"isomer": "CC(C)[C@@H]1CC[C@H]1Cc1ccccc1", "delta_h_relative_to_the_lowest_isomer_listed_kcal_per_mol": 0.0}

### C5H7F2N5 (±0.5 kcal/mol)

{"isomer": "CNNc1cnnnc1C(F)F", "delta_h_relative_to_the_lowest_isomer_listed_kcal_per_mol": 32.7}
{"isomer": "C=C(c1nnn[nH]1)[C@@H](N)C(F)F", "delta_h_relative_to_the_lowest_isomer_listed_kcal_per_mol": 0.0}